**Conformers (computed, gas phase, atoms numbered as in the SMILES, hydrogens last, ±0.4 kJ/mol)**

C[C@@H](CBr)OC(=O)CCC#N:

conformer  shape                                                                                        energy above the lowest (kJ/mol)
1          C1-C2-C3-Br4 -175°; C1-C2-O5-C6 87°; C2-O5-C6-O7 -1°; O5-C6-C8-C9 -178°; C6-C8-C9-C10 -177°  0.00
2          C1-C2-C3-Br4 -69°; C1-C2-O5-C6 157°; C2-O5-C6-O7 1°; O5-C6-C8-C9 179°; C6-C8-C9-C10 -179°    0.31
3          C1-C2-C3-Br4 -175°; C1-C2-O5-C6 85°; C2-O5-C6-O7 -2°; O5-C6-C8-C9 156°; C6-C8-C9-C10 -69°    0.72
4          C1-C2-C3-Br4 61°; C1-C2-O5-C6 161°; C2-O5-C6-O7 -1°; O5-C6-C8-C9 157°; C6-C8-C9-C10 -69°     0.88
5          C1-C2-C3-Br4 -68°; C1-C2-O5-C6 83°; C2-O5-C6-O7 0°; O5-C6-C8-C9 -179°; C6-C8-C9-C10 179°     1.65

C[C@@H](CBr)OC(=O)CCC(=O)O:

conformer  shape                                                                                       energy above the lowest (kJ/mol)
1          C1-C2-C3-Br4 -174°; C1-C2-O5-C6 85°; C2-O5-C6-O7 1°; O5-C6-C8-C9 164°; C6-C8-C9-C10 -65°    0.00
2          C1-C2-C3-Br4 -69°; C1-C2-O5-C6 82°; C2-O5-C6-O7 2°; O5-C6-C8-C9 162°; C6-C8-C9-C10 -66°     1.72
3          C1-C2-C3-Br4 61°; C1-C2-O5-C6 162°; C2-O5-C6-O7 -2°; O5-C6-C8-C9 -179°; C6-C8-C9-C10 -179°  4.74
4          C1-C2-C3-Br4 -172°; C1-C2-O5-C6 86°; C2-O5-C6-O7 -2°; O5-C6-C8-C9 16°; C6-C8-C9-C10 -62°    6.61
5          C1-C2-C3-Br4 62°; C1-C2-O5-C6 160°; C2-O5-C6-O7 -1°; O5-C6-C8-C9 172°; C6-C8-C9-C10 -62°    7.06

C[C@@H](CBr)OC(=O)C[SiH3]:

conformer  shape                                                                    energy above the lowest (kJ/mol)
1          C1-C2-C3-Br4 -174°; C1-C2-O5-C6 88°; C2-O5-C6-O7 -3°; O5-C6-C8-Si9 -81°  0.00
2          C1-C2-C3-Br4 62°; C1-C2-O5-C6 160°; C2-O5-C6-O7 0°; O5-C6-C8-Si9 85°     0.07
3          C1-C2-C3-Br4 -68°; C1-C2-O5-C6 156°; C2-O5-C6-O7 2°; O5-C6-C8-Si9 89°    0.28
4          C1-C2-C3-Br4 -175°; C1-C2-O5-C6 85°; C2-O5-C6-O7 -1°; O5-C6-C8-Si9 86°   0.70
5          C1-C2-C3-Br4 59°; C1-C2-O5-C6 85°; C2-O5-C6-O7 4°; O5-C6-C8-Si9 96°      2.79

C[C@@H](CBr)OC(=O)Cc1ccc(Cl)cc1:

conformer  shape                                                                                     energy above the lowest (kJ/mol)
1          C1-C2-C3-Br4 63°; C1-C2-O5-C6 164°; C2-O5-C6-O7 -6°; O5-C6-C8-C9 -76°; C6-C8-C9-C10 -79°  0.00
2          C1-C2-C3-Br4 61°; C1-C2-O5-C6 159°; C2-O5-C6-O7 1°; O5-C6-C8-C9 78°; C6-C8-C9-C10 -95°    2.11
3          C1-C2-C3-Br4 -176°; C1-C2-O5-C6 83°; C2-O5-C6-O7 1°; O5-C6-C8-C9 77°; C6-C8-C9-C10 77°    2.26
4          C1-C2-C3-Br4 60°; C1-C2-O5-C6 156°; C2-O5-C6-O7 2°; O5-C6-C8-C9 70°; C6-C8-C9-C10 83°     2.34
5          C1-C2-C3-Br4 -68°; C1-C2-O5-C6 155°; C2-O5-C6-O7 4°; O5-C6-C8-C9 80°; C6-C8-C9-C10 78°    2.77

C[C@@H](CBr)OC(=O)Cc1ccc([N+](=O)[O-])cc1:

conformer  shape                                                                                       energy above the lowest (kJ/mol)
1          C1-C2-C3-Br4 64°; C1-C2-O5-C6 165°; C2-O5-C6-O7 -6°; O5-C6-C8-C9 -70°; C6-C8-C9-C10 -78°    0.00
2          C1-C2-C3-Br4 60°; C1-C2-O5-C6 158°; C2-O5-C6-O7 -4°; O5-C6-C8-C9 -86°; C6-C8-C9-C10 -92°    0.27
3          C1-C2-C3-Br4 -176°; C1-C2-O5-C6 102°; C2-O5-C6-O7 -8°; O5-C6-C8-C9 -70°; C6-C8-C9-C10 101°  1.67
4          C1-C2-C3-Br4 62°; C1-C2-O5-C6 159°; C2-O5-C6-O7 1°; O5-C6-C8-C9 78°; C6-C8-C9-C10 83°       2.66
5          C1-C2-C3-Br4 -176°; C1-C2-O5-C6 83°; C2-O5-C6-O7 0°; O5-C6-C8-C9 76°; C6-C8-C9-C10 78°      2.79